## Geometry and vibrations (calculated, isolated molecules, Å, at the energy minimum)

### CC(=O)N[C@@H](O)[C@]1(OC(F)(F)F)C[C@@H]2CC[C@@]2(NO)C1, C11H17F3N2O4

Vibrational wavenumbers, cm⁻¹: 40, 62, 73, 79, 81, 100, 104, 132, 161, 175, 185, 220, 238, 247, 260, 276, 290, 304, 327, 345, 400, 434, 445, 473, 498, 504, 529, 565, 575, 588, 615, 626, 635, 645, 662, 681, 705, 785, 793, 812, 869, 873, 907, 920, 935, 952, 985, 988, 1011, 1036, 1038, 1048, 1060, 1063, 1095, 1109, 1129, 1137, 1158, 1175, 1179, 1195, 1216, 1228, 1246, 1248, 1259, 1274, 1276, 1292, 1299, 1330, 1331, 1347, 1395, 1416, 1425, 1432, 1456, 1478, 1484, 1490, 1496, 1501, 1509, 1533, 1552, 1724, 3018, 3059, 3074, 3077, 3094, 3103, 3119, 3133, 3141, 3145, 3156, 3157, 3169, 3502, 3643, 3689, 3842
Zero-point energy: 777 kJ/mol
Entropy at 298.15 K (vibrations below 60 cm^-1 counted as 60): 589.1 J/(mol K)
Rotational constants (GHz): 0.414, 0.320, 0.212

37
CC(=O)N[C@@H](O)[C@]1(OC(F)(F)F)C[C@@H]2CC[C@@]2(NO)C1
H -1.8304 3.7102 1.9762
H -0.7922 4.5917 0.8327
H 1.9684 -0.4821 -3.5741
H -0.2488 1.2584 -0.8778
O 2.2846 1.2380 -1.4011
H -1.3071 0.0541 -1.6295
C -0.8038 3.9168 1.6837
H -0.4049 -2.7849 0.5310
N -0.6296 1.4986 1.6436
H 2.0394 1.7982 -0.6502
F -3.8794 -1.5773 1.0740
O -2.0075 -0.7783 0.3939
C 0.7735 -0.5264 -1.6659
C 1.4631 -2.4078 -2.4207
H 2.7671 -0.6231 -1.2219
C 0.4432 -1.9664 -1.3377
H 1.2268 -3.3030 -2.9890
O 1.0671 2.7371 0.7900
F -2.7983 -0.3151 2.4292
C -2.6543 -1.2456 1.4664
C 0.2003 -1.9652 0.1604
H 1.1181 -1.9213 0.7411
H 0.5263 -0.1057 3.2906
C 0.0228 0.2252 1.4545
F -2.1040 -2.3125 2.0342
H 0.3011 -1.0889 -3.7591
C 1.1555 -1.0161 -3.0885
C -0.5626 -0.5947 0.3041
H -0.2918 4.4101 2.5082
C -0.4009 0.1960 -1.0451
N 1.9640 -0.0797 -0.9271
O -0.0219 -0.5405 2.6341
H -0.5311 -2.1388 -1.8059
H 1.0445 0.4425 1.1504
H 2.4905 -2.4762 -2.0678
H -1.5542 1.4981 2.0379
C -0.0333 2.6743 1.3250

### CC(=O)N[C@@H](O)[C@@H]1CCCCN1C(F)F, C9H16F2N2O2

Vibrational wavenumbers, cm⁻¹: 38, 46, 51, 62, 94, 112, 128, 160, 201, 220, 246, 307, 338, 355, 370, 415, 443, 480, 492, 536, 549, 574, 593, 646, 658, 714, 741, 812, 830, 873, 900, 927, 969, 1000, 1004, 1022, 1032, 1061, 1063, 1076, 1091, 1111, 1146, 1150, 1188, 1206, 1239, 1254, 1270, 1287, 1305, 1331, 1348, 1368, 1371, 1390, 1392, 1398, 1401, 1403, 1440, 1448, 1458, 1481, 1489, 1496, 1498, 1503, 1514, 1550, 1721, 3019, 3037, 3040, 3049, 3052, 3059, 3061, 3088, 3105, 3113, 3123, 3125, 3138, 3160, 3617, 3723
Zero-point energy: 687 kJ/mol
Entropy at 298.15 K (vibrations below 60 cm^-1 counted as 60): 518.6 J/(mol K)
Rotational constants (GHz): 0.877, 0.395, 0.324

31
CC(=O)N[C@@H](O)[C@@H]1CCCCN1C(F)F
H -4.3374 0.3227 -1.2682
H -0.9086 0.2943 1.3417
H 2.7058 -0.7348 1.0096
H 1.1407 2.0320 -1.5910
N -1.6729 -0.7476 -0.2737
O -3.4223 -0.7715 1.1388
H 1.9298 2.9538 0.6122
H 0.8154 -1.7832 -0.0303
H -4.7415 -1.3744 -1.0408
N 0.8389 0.0915 -0.9137
H -1.3220 -0.5936 -1.2043
H -1.7955 -1.6446 2.0360
C 1.7640 1.0765 1.6782
F 1.4711 0.1914 -3.0786
C -3.0005 -0.7379 -0.0120
C 1.9882 1.8844 0.4047
C 0.6964 -0.7430 0.2811
H 1.4876 -0.9993 2.2548
F 3.0397 -0.1782 -1.6362
H 2.5545 1.2793 2.4005
C -0.7314 -0.6517 0.8207
C 1.7031 -0.4131 -1.8867
C 0.9405 1.5325 -0.6461
H 2.9825 1.6789 0.0083
H 1.5847 -1.4883 -1.9981
H -3.4145 -0.9177 -2.1337
C 1.7240 -0.4172 1.3656
O -0.8838 -1.7132 1.7214
H 0.8275 1.3865 2.1487
C -3.9211 -0.6811 -1.2012
H -0.0431 1.8665 -0.3075

### CC(=O)N[C@@H](O)[C@@H]1CNCC[C@H](NC(=O)[C@@H]2CNCCCN2)C1, C15H29N5O3

Vibrational wavenumbers, cm⁻¹: 18, 23, 32, 47, 57, 61, 73, 87, 95, 125, 138, 140, 142, 160, 201, 224, 242, 249, 285, 303, 309, 324, 354, 362, 398, 399, 402, 442, 456, 484, 488, 503, 560, 567, 582, 602, 616, 623, 640, 673, 694, 708, 741, 752, 772, 802, 829, 837, 855, 864, 892, 896, 921, 941, 953, 968, 976, 996, 1013, 1014, 1038, 1063, 1064, 1064, 1078, 1098, 1103, 1119, 1122, 1135, 1142, 1150, 1176, 1186, 1193, 1199, 1212, 1229, 1249, 1262, 1267, 1276, 1292, 1293, 1306, 1316, 1320, 1325, 1330, 1352, 1362, 1368, 1376, 1378, 1382, 1390, 1395, 1398, 1404, 1408, 1413, 1424, 1431, 1454, 1477, 1478, 1482, 1484, 1485, 1497, 1498, 1503, 1504, 1504, 1506, 1510, 1512, 1545, 1576, 1713, 1722, 2969, 2993, 2998, 3019, 3020, 3025, 3030, 3034, 3035, 3044, 3046, 3054, 3054, 3057, 3065, 3073, 3083, 3090, 3094, 3100, 3117, 3144, 3146, 3500, 3508, 3530, 3539, 3586, 3713
Zero-point energy: 1215 kJ/mol
Entropy at 298.15 K (vibrations below 60 cm^-1 counted as 60): 675.6 J/(mol K)
Rotational constants (GHz): 0.485, 0.100, 0.091

52
CC(=O)N[C@@H](O)[C@@H]1CNCC[C@H](NC(=O)[C@@H]2CNCCCN2)C1
H 3.3218 -3.6582 -0.7205
H -1.8760 -0.9905 0.3086
H -4.4024 1.6717 -0.9283
N -3.0326 2.0399 0.6072
H 5.4123 -3.9891 0.2365
H -0.6177 -0.0464 -1.8270
H 3.2917 -4.9243 1.8108
H -0.7007 6.0342 -2.0941
C -2.5180 0.8726 -1.5552
H -2.8971 0.0133 -2.1130
H -3.4247 2.1493 -3.0365
H -0.8936 0.0608 2.3692
H -1.4790 2.4650 -4.1259
N 3.3411 -4.0854 2.3726
C -2.4466 2.0152 -2.5597
C 4.9204 -3.0938 0.6247
O -0.5452 -2.4821 1.8625
C -1.1575 0.6556 1.4940
H 1.4625 -3.6634 0.3195
C -1.9450 4.3886 -2.5833
H 0.9416 -0.7939 -0.3130
C -2.5208 1.2712 1.7459
C 0.3261 -2.0792 1.1028
H -2.4225 6.3829 -2.0469
H -0.4107 1.4465 1.3830
C 1.6654 -2.8053 0.9688
H -3.9190 0.2341 -0.0445
H 5.6713 -2.2999 0.5945
C -1.0688 -0.2532 0.2652
C -1.1131 0.5282 -1.0452
H 5.3875 -3.7837 2.5934
C 2.0951 -3.3420 2.3394
N 2.6496 -1.9869 0.2666
H 2.1977 -2.4994 3.0292
C -1.6689 5.6408 -1.7932
H -2.4453 1.9479 2.5970
N -2.1130 3.2538 -1.8748
H -1.6721 5.4695 -0.7192
O -2.0004 4.3982 -3.8104
H 4.4014 -2.3461 2.5825
C 4.5393 -3.3124 2.0925
C 3.7562 -2.7450 -0.3132
H -0.5298 1.4438 -0.9240
O -1.4921 1.6988 -3.5354
N 0.1787 -0.9974 0.3141
H 4.1483 -2.1882 -1.1653
C -3.5475 1.1760 -0.4636
H 1.2929 -3.9652 2.7288
H -3.2255 0.4745 2.0208
H -2.1219 3.2491 -0.8629
H -3.7953 2.6133 0.9415
H 3.0019 -1.2638 0.8835

### CC(=O)N[C@@H](O)[C@@H]1CNCC[C@H](NC(=O)[C@H]2CNCCCN2)C1, C15H29N5O3

Vibrational wavenumbers, cm⁻¹: 17, 25, 44, 47, 61, 73, 83, 92, 99, 126, 138, 143, 159, 174, 198, 219, 247, 260, 291, 303, 308, 336, 371, 382, 394, 402, 418, 458, 469, 480, 499, 525, 574, 580, 594, 613, 625, 640, 665, 694, 736, 741, 760, 796, 799, 821, 835, 837, 860, 876, 891, 898, 920, 923, 942, 967, 976, 997, 1014, 1015, 1038, 1049, 1063, 1064, 1075, 1080, 1103, 1122, 1124, 1132, 1137, 1148, 1177, 1191, 1192, 1208, 1213, 1253, 1266, 1274, 1277, 1290, 1293, 1299, 1306, 1309, 1322, 1330, 1348, 1354, 1364, 1369, 1377, 1380, 1382, 1393, 1396, 1404, 1408, 1417, 1423, 1430, 1439, 1454, 1477, 1482, 1482, 1485, 1487, 1492, 1498, 1504, 1504, 1505, 1509, 1510, 1518, 1573, 1578, 1714, 1719, 2968, 2988, 2993, 2998, 3000, 3013, 3024, 3036, 3040, 3050, 3054, 3057, 3065, 3071, 3073, 3081, 3082, 3084, 3091, 3092, 3103, 3144, 3146, 3484, 3507, 3530, 3537, 3540, 3714
Zero-point energy: 1218 kJ/mol
Entropy at 298.15 K (vibrations below 60 cm^-1 counted as 60): 665.4 J/(mol K)
Rotational constants (GHz): 0.424, 0.124, 0.114

52
CC(=O)N[C@@H](O)[C@@H]1CNCC[C@H](NC(=O)[C@H]2CNCCCN2)C1
N -0.9292 -3.2953 -1.1944
C -0.6141 -1.7423 -3.6289
C 1.2102 2.7046 -0.6291
H 1.0359 4.0819 0.8353
H -2.6374 -1.6675 -2.9575
H 1.0448 1.1121 -2.0192
H 2.1430 -3.3852 -2.6409
C 0.7208 1.3164 -0.9977
H -0.4447 -0.9420 -2.9015
H 1.2036 -2.3004 -4.3317
H -2.8465 -3.7379 -1.8839
O -1.8156 2.1917 4.9837
C -1.9427 -2.4292 -3.3169
C 0.3064 1.4233 3.4513
H -2.8288 4.4620 3.9625
O -0.1908 0.2094 3.9446
C 1.2369 0.1844 -0.1042
C 1.2091 -2.8719 -2.4071
H 0.8408 1.9500 4.2502
C 0.5975 0.1991 1.2823
H 0.3934 -4.7779 -1.9381
O 2.5984 -0.9257 -2.2670
C -1.8549 -3.5645 -2.3016
H -2.3655 -2.8434 -4.2340
H -0.3726 1.2931 -0.9761
H 0.0741 -1.5739 -0.5293
H -0.6881 2.6891 2.0673
H -1.2675 -3.7752 -0.3719
N 0.5197 -2.6697 -3.6853
C -2.7925 3.5933 3.3092
H -0.6932 -1.2604 -4.6030
C 0.4230 -3.7836 -1.4767
H 2.0026 3.1282 2.5400
H 2.2907 2.7607 -0.8202
H -0.7975 0.4620 4.6544
H 2.3256 0.2527 -0.0342
H 2.7868 2.2351 1.2482
H 0.9633 -3.8637 -0.5327
C 1.8168 2.4346 1.7174
N 0.9488 -1.0996 -0.7238
H 0.6197 -0.8066 1.6989
C -1.7565 2.6382 3.8410
N -0.7687 2.2881 2.9932
N 0.9134 3.0815 0.7562
H -1.5537 -4.4822 -2.8180
H -0.4578 0.4611 1.1745
C 1.2613 1.1331 2.3008
C 1.6525 -1.5404 -1.7883
H 2.1067 0.6037 2.7462
H -2.5874 3.9114 2.2897
H 0.7250 3.4298 -1.2824
H -3.7650 3.1078 3.3485

### CC(=O)N[C@@H](O)[C@H]1CNCC[C@@H](NC(=O)[C@@H]2CNCCCN2)C1, C15H29N5O3

Vibrational wavenumbers, cm⁻¹: 20, 23, 32, 47, 58, 73, 78, 87, 92, 122, 131, 153, 168, 181, 205, 225, 239, 261, 278, 284, 316, 321, 335, 373, 398, 409, 427, 456, 471, 476, 499, 509, 538, 555, 574, 597, 618, 633, 651, 668, 672, 740, 753, 772, 804, 832, 837, 841, 864, 878, 906, 913, 920, 935, 955, 967, 976, 999, 1011, 1020, 1041, 1057, 1063, 1064, 1084, 1085, 1088, 1118, 1131, 1139, 1144, 1152, 1174, 1176, 1192, 1207, 1215, 1240, 1249, 1253, 1261, 1272, 1274, 1294, 1299, 1314, 1320, 1327, 1331, 1360, 1364, 1366, 1371, 1375, 1390, 1396, 1399, 1400, 1403, 1413, 1419, 1425, 1430, 1448, 1474, 1477, 1482, 1486, 1487, 1497, 1498, 1503, 1504, 1506, 1510, 1512, 1517, 1550, 1568, 1718, 1724, 2967, 2969, 2991, 3008, 3024, 3026, 3026, 3029, 3035, 3040, 3042, 3056, 3057, 3071, 3076, 3077, 3080, 3081, 3088, 3096, 3096, 3140, 3151, 3494, 3502, 3529, 3560, 3567, 3742
Zero-point energy: 1216 kJ/mol
Entropy at 298.15 K (vibrations below 60 cm^-1 counted as 60): 670.5 J/(mol K)
Rotational constants (GHz): 0.502, 0.096, 0.089

52
CC(=O)N[C@@H](O)[C@H]1CNCC[C@@H](NC(=O)[C@@H]2CNCCCN2)C1
H -0.4011 1.1249 -0.4115
H -0.1277 3.6195 -1.0430
C -0.3000 4.7191 -3.9410
H -3.6765 -3.6123 3.7981
H -2.5102 -4.4837 2.7871
C 0.8255 -0.6326 -0.0925
H -0.2484 -0.7907 3.9051
H 1.6786 5.0888 -3.5969
H -2.5353 3.7508 -1.4502
C 1.7356 -2.7165 1.8099
N -0.7972 -2.6612 3.2329
H -0.6963 -3.1696 2.3625
H 2.0388 -3.1467 -0.7382
O 1.0647 -2.1949 4.6103
C -1.7869 3.5354 -2.2140
H 0.4683 -2.3299 5.3581
C 0.3301 -1.8622 -0.8587
C 0.2793 2.2649 -2.4942
C -1.4969 4.8107 -3.0010
H 0.3267 0.4380 1.6961
H -2.6932 -4.8825 4.5123
O -1.6369 -2.5827 5.3199
C 0.2431 -1.7108 3.5756
H 0.5115 -3.9781 -1.0361
N 0.8228 -3.4944 0.9601
H -2.3927 5.0804 -3.5669
H 2.2482 3.1506 -2.3813
C 0.9199 1.0071 -1.9082
C -1.6704 -3.0519 4.1866
C 1.3928 3.1634 -3.0580
H -0.7265 -0.9177 1.3454
O 1.8563 0.4514 -2.4684
H 1.0443 -4.4734 1.0822
N 0.9384 4.5418 -3.1836
C 0.3188 -0.5969 1.3468
H -0.4467 3.9202 -4.6808
H 1.9437 -0.8264 2.7314
C 0.9758 -3.1763 -0.4618
H -2.2221 2.7806 -2.8726
H -1.2961 5.6257 -2.3026
N -0.6356 2.9096 -1.5590
C 1.1145 -1.4306 2.3584
H 0.5337 -1.6966 -1.9172
C -2.6937 -4.0794 3.7800
N 0.3652 0.5702 -0.7641
H -0.2291 5.6524 -4.4995
H 1.7262 2.7254 -4.0040
H 1.9187 -0.6113 -0.1200
H 2.6502 -2.4694 1.2583
H 2.0301 -3.3262 2.6636
H -0.3292 1.9036 -3.3275
H -0.7535 -1.9294 -0.7275